# Reaction energies (calculated, gas phase, 298.15 K, ±0.02 to 0.04 eV)

reaction: type | heat of reaction (eV) | ΔG (eV) | log10 K
CC(OO)OC(=O)CCl + hydrogen chloride, Cl -> CC(=O)OC(C)OO + chlorine, ClCl: reverse of the chlorination of a saturated carbon | 0.962 | 0.926 | -15.6
CC(=O)OC(C)O + water, O -> CC(=O)OC(C)OO + hydrogen, [H][H]: reverse of the reduction of the hydroperoxide with hydrogen | 3.404 | 3.512 | -59.4
acetic acid, CC(=O)O + CC(O)OO -> CC(=O)OC(C)OO + water, O: reverse of the hydrolysis of the C(=O)-O bond | -0.059 | 0.033 | -0.6
ethane, CC + CC(=O)OCOO -> CC(=O)OC(C)OO + methane, C: reverse of the exchange of groups with methane | -0.370 | -0.329 | 5.6
CC(=O)OC(CCl)OO + hydrogen chloride, Cl -> CC(=O)OC(C)OO + chlorine, ClCl: reverse of the chlorination of a saturated carbon | 1.088 | 1.070 | -18.1
CC(=O)OC(C)O + dimethyl sulfoxide, CS(C)=O -> CC(=O)OC(C)OO + dimethyl sulfide, CSC: reverse of the oxidation of dimethyl sulfide by the hydroperoxide | 2.081 | 2.077 | -35.1
acetic anhydride, CC(=O)OC(C)=O + water, O -> CC(=O)OC(C)OO: reverse of the loss of water from the hydroperoxide | 2.701 | 3.219 | -54.4
CC(C)C(C)(CF)CCl + hydrogen chloride, Cl -> CC(C)C(C)(C)CF + chlorine, ClCl: reverse of the chlorination of a saturated carbon | 1.261 | 1.229 | -20.8
CC(C)(Cl)C(C)(C)CF + hydrogen chloride, Cl -> CC(C)C(C)(C)CF + chlorine, ClCl: reverse of the chlorination of a saturated carbon | 1.395 | 1.336 | -22.6
ethane, CC + CCC(C)(C)CF -> CC(C)C(C)(C)CF + methane, C: reverse of the exchange of groups with methane | -0.071 | -0.016 | 0.3
CC(C)(C)CF + propane, CCC -> CC(C)C(C)(C)CF + methane, C: reverse of the exchange of groups with methane | -0.020 | 0.066 | -1.1
C=CC1CN(C(=O)O)CCO1 + methanol, CO -> C=CC1CN(C(=O)OC)CCO1 + water, O: reverse of the hydrolysis of the C(=O)-O bond | -0.178 | -0.128 | 2.2
COC(=O)N1CCOC(C(C)O)C1 -> C=CC1CN(C(=O)OC)CCO1 + water, O: reverse of the addition of water to the C=C bond | 0.544 | 0.026 | -0.4
CCC1CN(C(=O)OC)CCO1 -> C=CC1CN(C(=O)OC)CCO1 + hydrogen, [H][H]: reverse of the hydrogenation of the C=C bond | 1.377 | 1.003 | -17.0
COC(=O)N1CCOC(C(C)Cl)C1 -> C=CC1CN(C(=O)OC)CCO1 + hydrogen chloride, Cl: reverse of the addition of hydrogen chloride to the C=C bond | 0.748 | 0.276 | -4.7
C=CC1CN(C(=O)OCCl)CCO1 + hydrogen chloride, Cl -> C=CC1CN(C(=O)OC)CCO1 + chlorine, ClCl: reverse of the chlorination of a saturated carbon | 1.241 | 1.215 | -20.5
COC(=O)N1CCOC(CCCl)C1 -> C=CC1CN(C(=O)OC)CCO1 + hydrogen chloride, Cl: reverse of the addition of hydrogen chloride to the C=C bond | 0.693 | 0.243 | -4.1
COC(=O)N1CCOC(C2CC=CCC2)C1 -> C=CC1CN(C(=O)OC)CCO1 + 1,3-butadiene, C=CC=C: reverse of the Diels-Alder reaction with 1,3-butadiene | 1.768 | 1.119 | -18.9
COC(=O)N1CCOC(C(Br)CBr)C1 -> C=CC1CN(C(=O)OC)CCO1 + bromine, BrBr: reverse of the addition of bromine to the C=C bond | 1.274 | 0.759 | -12.8
O=C(O)C1CC([N+](=O)[O-])CC1Cl + hydrogen chloride, Cl -> O=C(O)C1CCC([N+](=O)[O-])C1 + chlorine, ClCl: reverse of the chlorination of a saturated carbon | 1.277 | 1.233 | -20.8
CNC(=O)C1CCC([N+](=O)[O-])C1 + water, O -> O=C(O)C1CCC([N+](=O)[O-])C1 + methylamine, CN: reverse of the condensation of the acid with methylamine | 0.311 | 0.284 | -4.8
nitrocyclopentane, O=[N+]([O-])C1CCCC1 + carbon dioxide, O=C=O -> O=C(O)C1CCC([N+](=O)[O-])C1: reverse of the loss of carbon dioxide | 0.230 | 0.707 | -12.0
NC1CCC(C(=O)O)C1 + 2 water, O -> O=C(O)C1CCC([N+](=O)[O-])C1 + 3 hydrogen, [H][H]: reverse of the reduction of the nitro group with hydrogen | 4.454 | 4.318 | -73.0
CC1CCC([N+](=O)[O-])C1 + formic acid, O=CO -> O=C(O)C1CCC([N+](=O)[O-])C1 + methane, C: reverse of the exchange of groups with methane | -0.392 | -0.298 | 5.0
COC(=O)C1CCC([N+](=O)[O-])C1 + water, O -> O=C(O)C1CCC([N+](=O)[O-])C1 + methanol, CO: reverse of the esterification with methanol | 0.230 | 0.171 | -2.9
O=C(O)C1CCC(Cl)([N+](=O)[O-])C1 + hydrogen chloride, Cl -> O=C(O)C1CCC([N+](=O)[O-])C1 + chlorine, ClCl: reverse of the chlorination of a saturated carbon | 1.106 | 1.069 | -18.1
COC(O)CN(C)N=O -> CN(CC=O)N=O + methanol, CO: reverse of the addition of methanol to the carbonyl group | 0.555 | 0.010 | -0.2
CN(CC(O)C#N)N=O -> CN(CC=O)N=O + hydrogen cyanide, C#N: reverse of the addition of hydrogen cyanide to the carbonyl group | 0.683 | 0.155 | -2.6
acetaldehyde, CC=O + CN(C)N=O -> CN(CC=O)N=O + methane, C: reverse of the exchange of groups with methane | -0.050 | 0.059 | -1.0
O=CCN(CCl)N=O + hydrogen chloride, Cl -> CN(CC=O)N=O + chlorine, ClCl: reverse of the chlorination of a saturated carbon | 1.250 | 1.217 | -20.6
CN(CCO)N=O -> CN(CC=O)N=O + hydrogen, [H][H]: reverse of the hydrogenation of the C=O bond | 0.849 | 0.458 | -7.7
CN(CC(=O)O)N=O + water, O -> CN(CC=O)N=O + hydrogen peroxide, OO: reverse of the oxidation of the C(=O)-H group with hydrogen peroxide | 3.843 | 3.776 | -63.8
CN=CCN(C)N=O + water, O -> CN(CC=O)N=O + methylamine, CN: reverse of the imine formation with methylamine | 0.281 | 0.237 | -4.0
CN(CC(O)O)N=O -> CN(CC=O)N=O + water, O: reverse of the hydration of the carbonyl group | 0.428 | -0.078 | 1.3
CN(C)c1ccc2ccc(C(N)=O)nc2c1Cl + hydrogen chloride, Cl -> CN(C)c1ccc2ccc(C(N)=O)nc2c1 + chlorine, ClCl: reverse of the chlorination of the aromatic ring | 1.072 | 1.016 | -17.2
CN(C)c1ccc2cc([N+](=O)[O-])c(C(N)=O)nc2c1 + water, O -> CN(C)c1ccc2ccc(C(N)=O)nc2c1 + nitric acid, O[N+](=O)[O-]: reverse of the nitration of the aromatic ring with nitric acid | 0.922 | 0.851 | -14.4
CN(C)c1cc2nc(C(N)=O)ccc2cc1Cl + hydrogen chloride, Cl -> CN(C)c1ccc2ccc(C(N)=O)nc2c1 + chlorine, ClCl: reverse of the chlorination of the aromatic ring | 1.161 | 1.105 | -18.7
CN(C)c1ccc2c([N+](=O)[O-])cc(C(N)=O)nc2c1 + water, O -> CN(C)c1ccc2ccc(C(N)=O)nc2c1 + nitric acid, O[N+](=O)[O-]: reverse of the nitration of the aromatic ring with nitric acid | 1.102 | 1.050 | -17.7
CN(CCl)c1ccc2ccc(C(N)=O)nc2c1 + hydrogen chloride, Cl -> CN(C)c1ccc2ccc(C(N)=O)nc2c1 + chlorine, ClCl: reverse of the chlorination of a saturated carbon | 1.416 | 1.371 | -23.2
Cc1ccc2ccc(N(C)C)cc2n1 + formamide, NC=O -> CN(C)c1ccc2ccc(C(N)=O)nc2c1 + methane, C: reverse of the exchange of groups with methane | -0.478 | -0.353 | 6.0
CN(C)c1ccc2ccc(C(=O)O)nc2c1 + ammonia, N -> CN(C)c1ccc2ccc(C(N)=O)nc2c1 + water, O: reverse of the hydrolysis of the C(=O)-N bond | -0.121 | -0.138 | 2.3
CNC(=O)C(B(O)O)C(=O)O + water, O -> O=C(O)C(B(O)O)C(=O)O + methylamine, CN: reverse of the condensation of the acid with methylamine | 0.450 | 0.431 | -7.3
COC(=O)C(B(O)O)C(=O)O + water, O -> O=C(O)C(B(O)O)C(=O)O + methanol, CO: reverse of the esterification with methanol | 0.250 | 0.202 | -3.4
CC(B(O)O)C(=O)O + formic acid, O=CO -> O=C(O)C(B(O)O)C(=O)O + methane, C: reverse of the exchange of groups with methane | -0.429 | -0.317 | 5.4
acetic acid, CC(=O)O + O=C(O)CB(O)O -> O=C(O)C(B(O)O)C(=O)O + methane, C: reverse of the exchange of groups with methane | -0.042 | 0.115 | -2.0
O=C(O)CB(O)O + carbon dioxide, O=C=O -> O=C(O)C(B(O)O)C(=O)O: reverse of the loss of carbon dioxide | 0.352 | 0.856 | -14.5
O=C(O)C(Cl)(B(O)O)C(=O)O + hydrogen chloride, Cl -> O=C(O)C(B(O)O)C(=O)O + chlorine, ClCl: reverse of the chlorination of a saturated carbon | 0.784 | 0.782 | -13.2
thiophenol, Sc1ccccc1 + carbon dioxide, O=C=O -> O=C(O)c1ccccc1S: reverse of the loss of carbon dioxide | 0.208 | 0.714 | -12.1
O=C(O)c1ccc(Cl)cc1S + hydrogen chloride, Cl -> O=C(O)c1ccccc1S + chlorine, ClCl: reverse of the chlorination of the aromatic ring | 1.263 | 1.243 | -21.0
CNC(=O)c1ccccc1S + water, O -> O=C(O)c1ccccc1S + methylamine, CN: reverse of the condensation of the acid with methylamine | 0.292 | 0.269 | -4.6
O=C(O)c1c(S)cccc1[N+](=O)[O-] + water, O -> O=C(O)c1ccccc1S + nitric acid, O[N+](=O)[O-]: reverse of the nitration of the aromatic ring with nitric acid | 0.992 | 0.930 | -15.7
COC(=O)c1ccccc1S + water, O -> O=C(O)c1ccccc1S + methanol, CO: reverse of the esterification with methanol | 0.214 | 0.159 | -2.7
O=C(O)c1cccc(Cl)c1S + hydrogen chloride, Cl -> O=C(O)c1ccccc1S + chlorine, ClCl: reverse of the chlorination of the aromatic ring | 1.208 | 1.176 | -19.9
O=C(O)c1ccc([N+](=O)[O-])cc1S + water, O -> O=C(O)c1ccccc1S + nitric acid, O[N+](=O)[O-]: reverse of the nitration of the aromatic ring with nitric acid | 1.231 | 1.172 | -19.8
Cc1ccccc1S + formic acid, O=CO -> O=C(O)c1ccccc1S + methane, C: reverse of the exchange of groups with methane | -0.383 | -0.269 | 4.6